Computed tautomers (gas phase, 298.15 K, ±1.7 to 4 kJ/mol)

| tautomer A | tautomer B | ΔH (A to B) (kJ/mol) | ΔG (A to B) (kJ/mol) |
| --- | --- | --- | --- |
| N#CCNc1cc[nH]n1 | N#CCNc1ccn[nH]1 | 17.6 | 17.8 |
| N#CCNC1=NN=CC1 | N#CCNc1ccn[nH]1 | -49.7 | -49.0 |
| N#CCN=c1cc[nH][nH]1 | N#CCNc1ccn[nH]1 | -61.2 | -63.2 |
| N#CCN=C1CC=NN1 | N#CCNc1ccn[nH]1 | -39.8 | -37.1 |
| N#CCN=c1[nH]nns1 | N#CCNc1nnns1 | -24.9 | -24.7 |
| N#CCN=c1nn[nH]s1 | N#CCNc1nnns1 | -73.0 | -72.9 |
| N#CCOC(=O)c1csnc1C(=O)N=C(N)O | N#CCOC(=O)c1csnc1C(=O)NC(N)=O | -37.7 | -43.9 |
| N#CCOC(=O)c1csnc1C(=O)NC(=N)O | N#CCOC(=O)c1csnc1C(=O)NC(N)=O | -62.8 | -65.1 |
| N#CCOC(=O)c1csnc1C(O)=NC(=N)O | N#CCOC(=O)c1csnc1C(=O)NC(N)=O | -133.9 | -133.7 |
| N#CCOC(=O)c1csnc1C(O)=NC(N)=O | N#CCOC(=O)c1csnc1C(=O)NC(N)=O | -33.8 | -39.3 |
| N#CCOC1C(=O)N=Cc2nn[nH]c21 | N#CCOc1c(O)ncc2[nH]nnc12 | -58.4 | -56.0 |
| N#CCOc1c(=O)[nH]cc2nn[nH]c12 | N#CCOc1c(O)ncc2[nH]nnc12 | 4.1 | 4.4 |
| N#CCOC1C(O)=NC=C2N=NN=C21 | N#CCOc1c(O)ncc2[nH]nnc12 | -137.1 | -134.9 |
| N#CCOc1c2nnnc-2c[nH]c1O | N#CCOc1c(O)ncc2[nH]nnc12 | -49.6 | -49.5 |
| N#CCSc1cncc(C=CC(O)=C2CCCOC2)c1 | N#CCSc1cncc(C=CC(=O)C2CCCOC2)c1 | -46.4 | -44.8 |
| N#CCSc1nn[nH]n1 | N#CCSc1nnn[nH]1 | 6.9 | 5.4 |
| N#CC=C1C=CC(NOC(F)(F)F)=CN1 | N#CCc1ccc(NOC(F)(F)F)cn1 | -50.1 | -51.1 |
| N#CC=C1N=c2ncn(Cc3cccc(CN)c3)c2=CN1 | N#CCc1ncc2c(ncn2Cc2cccc(CN)c2)n1 | -76.1 | -75.6 |
| N#CC=C1N=Cc2c(ncn2Cc2cccc(CN)c2)N1 | N#CCc1ncc2c(ncn2Cc2cccc(CN)c2)n1 | -53.4 | -52.6 |